# Proton affinities (calculated, gas phase, 298.15 K, ±0.02 eV)

## Cc1cnc(P(C)C)s1

{"ion_formed": "Cc1c[nH+]c(P(C)C)s1", "atom": "N", "proton_affinity_ev": 9.840}
{"ion_formed": "Cc1cnc([PH+](C)C)s1", "atom": "P", "proton_affinity_ev": 9.802}

## CC(C)COC(=O)CF

{"ion_formed": "CC(C)COC(=[OH+])CF", "atom": "O", "proton_affinity_ev": 8.560}
{"ion_formed": "CC(C)C[OH+]C(=O)CF", "atom": "O", "proton_affinity_ev": 7.778}

## CC(=O)CNS(=O)(=O)c1cccc(CN)c1

{"ion_formed": "CC(=O)CNS(=O)(=O)c1cccc(C[NH3+])c1", "atom": "N", "proton_affinity_ev": 9.779}
{"ion_formed": "CC(=O)CNS(=O)(=[OH+])c1cccc(CN)c1", "atom": "O", "proton_affinity_ev": 9.074}
{"ion_formed": "CC(=[OH+])CNS(=O)(=O)c1cccc(CN)c1", "atom": "O", "proton_affinity_ev": 9.059}